## Enthalpies of isomers, computed (gas phase, 298.15 K)

### C8H9N3O (±2 kJ/mol)

| isomer | enthalpy above the lowest of these (kJ/mol) |
| --- | --- |
| Nc1ccc2nc(CO)[nH]c2c1 | 0.0 |
| C=Cc1nccc(NC(C)=O)n1 | 15.0 |
| C=Cc1ccnc(NC(C)=O)n1 | 19.9 |
| CC(=O)Nc1ccc(CC#N)[nH]1 | 21.1 |
| C=C(C)c1ccnc(C(N)=O)n1 | 26.5 |
| OCCc1cnc2nc[nH]c2c1 | 33.6 |
| C=Cc1cnc(NC(C)=O)cn1 | 47.5 |
| O=C(Nc1ccncn1)C1CC1 | 59.4 |
| NC(=O)N1C[C@H]1c1ccncc1 | 83.3 |
| NCc1cc(-c2ccco2)n[nH]1 | 139.8 |
| c1nnc2c(n1)[C@H]1OCC[C@H]1C2 | 184.1 |
| O/N=C\[C@H]1CCc2ccnnc21 | 286.0 |

### C2H5Cl2P (±1 kJ/mol)

| isomer | enthalpy above the lowest of these (kJ/mol) |
| --- | --- |
| ClCC[P@H]Cl | 0.0 |
| ClCPCCl | 74.2 |

### C11H16NOP (±1 kJ/mol)

| isomer | enthalpy above the lowest of these (kJ/mol) |
| --- | --- |
| CCOC[P@](C)/C=C/c1ccccn1 | 0.0 |
| CCOC[P@](C)/C=C\c1ccccn1 | 3.9 |

### C8H14N2O4 (±1 kJ/mol)

| isomer | enthalpy above the lowest of these (kJ/mol) |
| --- | --- |
| CO/C(CNC(C)=O)=N/COC(C)=O | 0.0 |
| CO/C(CNC(C)=O)=N\COC(C)=O | 13.6 |

### C13H20N2O3 (±1.2 kJ/mol)

| isomer | enthalpy above the lowest of these (kJ/mol) |
| --- | --- |
| C#C[C@H]1CC[C@H](OC[C@H]2CCCC[C@@H]2[N+](=O)[O-])N1 | 0.0 |
| C#C[C@H]1CC[C@@H](OC[C@H]2CCCC[C@H]2[N+](=O)[O-])N1 | 13.7 |
| C#C[C@H]1CC[C@H](OC[C@H]2CCCC[C@H]2[N+](=O)[O-])N1 | 14.0 |
| C#C[C@H]1CC[C@H](OC[C@@H]2CCCC[C@H]2[N+](=O)[O-])N1 | 23.6 |

### C13H10N8O3 (±1.4 kJ/mol)

| isomer | enthalpy above the lowest of these (kJ/mol) |
| --- | --- |
| Cc1c(/C=N/c2nnon2)cc(C(=O)O)cc1/N=C/c1ncn[nH]1 | 0.0 |
| Cc1c(/C=N/c2nnon2)cc(C(=O)O)cc1/N=C\c1ncn[nH]1 | 16.1 |
| Cc1c(/C=N\c2nnon2)cc(C(=O)O)cc1/N=C/c1ncn[nH]1 | 22.1 |
| Cc1c(/C=N\c2nnon2)cc(C(=O)O)cc1/N=C\c1ncn[nH]1 | 29.1 |

### C14H18O2 (±1.1 kJ/mol)

| isomer | enthalpy above the lowest of these (kJ/mol) |
| --- | --- |
| COC(=O)[C@H]1CCC[C@@H](c2ccccc2)C1 | 0.0 |
| COC(=O)[C@H]1CCC[C@H](c2ccccc2)C1 | 1.9 |

### C10H15ClN6O3Si (±1.3 kJ/mol)

| isomer | enthalpy above the lowest of these (kJ/mol) |
| --- | --- |
| C[Si@](CCl)(C/C=C\c1nnc[nH]1)[C@]1(C(N)=O)N[C@H]1[N+](=O)[O-] | 0.0 |
| C[Si@](CCl)(C/C=C\c1nnc[nH]1)[C@]1(C(N)=O)N[C@@H]1[N+](=O)[O-] | 2.9 |
| C[Si@](CCl)(C/C=C/c1nnc[nH]1)[C@]1(C(N)=O)N[C@H]1[N+](=O)[O-] | 14.4 |
| C[Si@](CCl)(C/C=C/c1nnc[nH]1)[C@]1(C(N)=O)N[C@@H]1[N+](=O)[O-] | 21.2 |